Isomers (computed, isolated molecules, 298.15 K, ±0.2 kcal/mol)

C6H9NO3:

isomer: ΔH relative to the lowest isomer listed (kcal/mol)
- CC(=O)N[C@H]1C[C@H]1C(=O)O: 0.0
- CC(=O)N[C@H]1C[C@@H]1C(=O)O: 1.0

C9H12O4:

- CC(=O)OCC(=O)/C=C(/O)C1CC1: 8.3
- CC(=O)OCC(=O)/C=C(\O)C1CC1: 0.0

C7H16N2O:

- CN[C@H]1CC[C@H](N(C)C)O1: 0.5
- CN[C@H]1CC[C@@H](N(C)C)O1: 0.0